## Geometry, computed (isolated molecules, Å, at the energy minimum)

### O=C(OCS)[C@@H](O)Cc1ccccc1, C10H12O3S

Rotational constants (GHz): 1.787, 0.235, 0.218

26
O=C(OCS)[C@@H](O)Cc1ccccc1
O -2.86 1.51 -0.51
C -2.21 0.61 -0.02
O -2.60 -0.11 1.03
C -3.89 0.23 1.56
S -5.26 -0.40 0.59
C -0.85 0.20 -0.54
O -0.58 0.90 -1.72
C 0.23 0.47 0.52
C 1.57 -0.05 0.09
C 2.02 -1.30 0.55
C 3.24 -1.81 0.14
C 4.04 -1.08 -0.74
C 3.61 0.16 -1.20
C 2.38 0.67 -0.79
H -3.96 1.30 1.66
H -3.93 -0.26 2.53
H -5.20 0.54 -0.35
H -0.88 -0.87 -0.75
H -1.31 1.51 -1.85
H -0.07 -0.00 1.45
H 0.28 1.55 0.68
H 1.40 -1.86 1.24
H 3.57 -2.77 0.50
H 5.00 -1.48 -1.06
H 4.23 0.73 -1.87
H 2.04 1.62 -1.15

### O=C(OCS)[C@@H](O)Cl, C3H5ClO3S

Rotational constants (GHz): 3.282, 0.696, 0.621

13
O=C(OCS)[C@@H](O)Cl
O 0.21 -0.65 -1.11
C 0.31 -0.26 0.02
O -0.27 0.81 0.54
C -1.07 1.57 -0.39
S -2.67 0.86 -0.73
C 1.19 -0.98 1.03
O 1.40 -2.27 0.65
Cl 2.72 -0.02 1.11
H -0.50 1.71 -1.31
H -1.24 2.52 0.10
H -2.23 -0.05 -1.61
H 0.78 -0.95 2.03
H 1.38 -2.29 -0.32

### O=C(OCS)[C@@H](O)F, C3H5FO3S

Rotational constants (GHz): 4.172, 0.850, 0.774

13
O=C(OCS)[C@@H](O)F
O 1.10 -0.35 -0.59
C -0.03 -0.38 -0.18
O -0.52 0.41 0.77
C 0.42 1.34 1.34
S 0.74 2.77 0.31
C -1.06 -1.39 -0.68
O -0.68 -1.89 -1.88
F -1.09 -2.38 0.29
H 1.34 0.82 1.56
H -0.05 1.70 2.24
H 1.60 2.16 -0.51
H -2.06 -0.97 -0.74
H 0.28 -1.86 -1.92

### O=C(OCS)[C@@H](O)c1ccccc1, C9H10O3S

Rotational constants (GHz): 1.418, 0.374, 0.328

23
O=C(OCS)[C@@H](O)c1ccccc1
O 0.73 2.15 -1.29
C -0.07 1.29 -1.01
O -1.18 1.48 -0.30
C -1.38 2.83 0.15
S -1.99 3.94 -1.12
C 0.10 -0.16 -1.45
O 1.18 -0.24 -2.33
C 0.28 -1.04 -0.23
C -0.82 -1.62 0.39
C -0.65 -2.40 1.53
C 0.62 -2.62 2.04
C 1.73 -2.05 1.41
C 1.56 -1.26 0.28
H -2.16 2.76 0.91
H -0.46 3.21 0.58
H -0.80 4.15 -1.69
H -0.82 -0.45 -1.96
H 1.56 0.65 -2.38
H -1.81 -1.45 -0.01
H -1.51 -2.85 2.00
H 0.75 -3.24 2.92
H 2.72 -2.22 1.81
H 2.41 -0.84 -0.22

### O=C(OC[N+](=O)[O-])[C@@H](O)F, C3H4FNO5

Rotational constants (GHz): 3.414, 0.704, 0.658

14
O=C(OC[N+](=O)[O-])[C@@H](O)F
O -0.24 -1.35 -0.49
C 0.03 -0.19 -0.66
O -0.34 0.81 0.16
C -1.05 0.41 1.30
N -0.10 -0.11 2.35
O -0.65 -0.41 3.40
O 1.08 -0.20 2.09
C 0.80 0.33 -1.86
O 1.46 -0.68 -2.48
F -0.17 0.88 -2.69
H -1.52 1.29 1.72
H -1.75 -0.39 1.10
H 1.49 1.12 -1.61
H 0.96 -1.50 -2.35

### O=C(OCc1ccccc1)[C@@H](O)[N+](=O)[O-], C9H9NO5

Rotational constants (GHz): 1.019, 0.409, 0.372

24
O=C(OCc1ccccc1)[C@@H](O)[N+](=O)[O-]
O 0.79 1.16 -1.84
C -0.23 1.49 -1.31
O -0.40 1.78 -0.03
C 0.74 1.52 0.83
C 0.85 0.05 1.13
C 1.87 -0.71 0.58
C 1.94 -2.08 0.84
C 0.98 -2.68 1.64
C -0.05 -1.92 2.18
C -0.12 -0.56 1.93
C -1.54 1.59 -2.09
O -1.31 1.51 -3.43
N -2.39 0.41 -1.60
O -3.24 0.65 -0.76
O -2.12 -0.68 -2.08
H 0.53 2.10 1.72
H 1.64 1.89 0.34
H 2.61 -0.24 -0.06
H 2.74 -2.67 0.41
H 1.03 -3.74 1.83
H -0.80 -2.40 2.80
H -0.92 0.03 2.35
H -2.12 2.47 -1.83
H -0.49 1.02 -3.55